## Bonds broken and formed (computed, gas phase, 298.15 K, bond dissociation enthalpies in kJ/mol, machine-learned potential, ±3 kJ/mol)

COC(=O)C=CC1CC1c1ccccc1 + ClCl (chlorine) -> COC(=O)C=CC1CC1c1ccc(Cl)cc1 + Cl (hydrogen chloride); broken C-H in COC(=O)C=CC1CC1c1ccccc1 472.3, Cl-Cl in ClCl (chlorine) 242.0; formed C-Cl in COC(=O)C=CC1CC1c1ccc(Cl)cc1 399.7, H-Cl in Cl (hydrogen chloride) 431.1; ΔH 714.3 - 830.8 = -116.5 kJ/mol

CCc1ccccc1C(C)(C)C + CCl (chloromethane) -> CCc1ccccc1C + CC(C)(C)Cl; broken C-C in CCc1ccccc1C(C)(C)C 384.9, C-Cl in CCl (chloromethane) 349.7; formed C-C in CCc1ccccc1C 428.8, C-Cl in CC(C)(C)Cl 357.3; ΔH 734.6 - 786.1 = -51.5 kJ/mol